## Bonds broken and formed, computed (gas phase, 298.15 K, bond dissociation enthalpies in kJ/mol, machine-learned potential, ±2 kJ/mol)

Nc1coc(C2CC2)n1 + bromine (BrBr) → bromocyclopropane (BrC1CC1) + Nc1coc(Br)n1: ΔH 29.4 kJ/mol
  broken: C-C in Nc1coc(C2CC2)n1 513.6, Br-Br in bromine (BrBr) 192.5
  formed: C-Br in bromocyclopropane (BrC1CC1) 324.3, C-Br in Nc1coc(Br)n1 352.4

Nc1coc(C=O)n1 + hydrogen sulfide (S) → NS + O=Cc1ncco1: ΔH 66.1 kJ/mol
  broken: N-C in Nc1coc(C=O)n1 463.8, S-H in hydrogen sulfide (S) 380.5
  formed: N-S in NS 278.6, C-H in O=Cc1ncco1 499.6

Nc1coc(F)n1 + water (O) → hydroxylamine (NO) + Fc1ncco1: ΔH 194.7 kJ/mol
  broken: N-C in Nc1coc(F)n1 465.2, O-H in water (O) 496.4
  formed: N-O in hydroxylamine (NO) 265.9, C-H in Fc1ncco1 501.0